Bond lengths and angles, calculated (gas phase, atoms numbered as in the SMILES, hydrogens last):

C[C@@H](C(=O)O)c1cccnc1

bond	length (Å)
C1-C2	1.525
C2-C3	1.512
C3=O4	1.204
C3-O5	1.347
C2-C6	1.513
C6:C7	1.393
C7:C8	1.386
C8:C9	1.391
C9:N10	1.334
N10:C11	1.334
C11:C6	1.392

angle	value (degrees)
C1-C2-C3	110.5
C1-C2-C6	111.8
C3-C2-C6	108.4
C2-C3-O4	125.2
C2-C3-O5	111.9
O4-C3-O5	122.8
C2-C6-C7	121.7
C2-C6-C11	120.6
C7-C6-C11	117.7
C6-C7-C8	118.8
C7-C8-C9	118.8
C8-C9-N10	123.4
C9-N10-C11	117.0
N10-C11-C6	124.3

O/C=C/c1ccc(C(F)(F)F)cc1

bond	length (Å)
O1-C2	1.355
C2=C3	1.337
C3-C4	1.464
C4:C5	1.400
C5:C6	1.386
C6:C7	1.391
C7-C8	1.497
C8-F9	1.337
C8-F10	1.343
C8-F11	1.338
C7:C12	1.390
C12:C13	1.387
C13:C4	1.399

angle	value (degrees)
O1-C2-C3	125.8
C2-C3-C4	124.7
C3-C4-C5	122.9
C3-C4-C13	119.0
C5-C4-C13	118.1
C4-C5-C6	120.9
C5-C6-C7	120.0
C6-C7-C8	120.2
C6-C7-C12	120.0
C8-C7-C12	119.8
C7-C8-F9	112.1
C7-C8-F10	111.8
C7-C8-F11	111.9
F9-C8-F10	106.7